Calculated conformers (isolated molecules, atoms numbered as in the SMILES, hydrogens last, from a machine-learned potential, ±0.004 eV):

CS(=O)(=O)/C(=C/CC#N)C1CC1:

conformer: shape | ΔE (eV)
1: C1-S2-C5-C6 123°; C5-C6-C7-C8 64°; S2-C5-C10-C11 -40° | 0.000
2: C1-S2-C5-C6 122°; C5-C6-C7-C8 105°; S2-C5-C10-C11 -114° | 0.014
3: C1-S2-C5-C6 123°; C5-C6-C7-C8 116°; S2-C5-C10-C11 -47° | 0.015
4: C1-S2-C5-C6 123°; C5-C6-C7-C8 122°; S2-C5-C10-C11 -48° | 0.016
5: C1-S2-C5-C6 -126°; C5-C6-C7-C8 114°; S2-C5-C10-C11 52° | 0.024

CS(=O)(=O)/C(=C\CC#N)C1CC1:

1: C1-S2-C5-C6 97°; C5-C6-C7-C8 -73°; S2-C5-C10-C11 90° | 0.000
2: C1-S2-C5-C6 92°; C5-C6-C7-C8 -76°; S2-C5-C10-C11 -156° | 0.054
3: C1-S2-C5-C6 141°; C5-C6-C7-C8 169°; S2-C5-C10-C11 -138° | 0.058
4: C1-S2-C5-C6 135°; C5-C6-C7-C8 -141°; S2-C5-C10-C11 -67° | 0.065